**Bond dissociation enthalpy by substituent (computed, isolated molecules, 298.15 K, ±0.5 kcal/mol)**

| substituent | molecule | product | bond dissociation enthalpy (kcal/mol) |
| --- | --- | --- | --- |
| hydroxymethyl | COc1cccc(NCCO)c1 | COc1cccc(N[CH]CO)c1 + [H] | 89.9 |
| benzyl | COc1cccc(NCCc2ccccc2)c1 | COc1cccc(N[CH]Cc2ccccc2)c1 + [H] | 91.5 |
| tert-butyl | COc1cccc(NCC(C)(C)C)c1 | COc1cccc(N[CH]C(C)(C)C)c1 + [H] | 91.3 |
| formyl | COc1cccc(NCC=O)c1 | COc1cccc(N[CH]C=O)c1 + [H] | 74.1 |
| aminomethyl | COc1cccc(NCCN)c1 | COc1cccc(N[CH]CN)c1 + [H] | 90.1 |